Reaction thermochemistry (calculated, isolated molecules, 298.15 K, machine-learned potential, ±0.5 kcal/mol)

reaction	type	heat of reaction (kcal/mol)
S=C=NCCCCl -> C=CCN=C=S + Cl	reverse of the addition of hydrogen chloride to the C=C bond	16.0
S=C=NCC1CC=CCC1 -> C=CCN=C=S + C=CC=C	reverse of the Diels-Alder reaction with 1,3-butadiene	41.3
C#CC + CCN=C=S -> CC#CCN=C=S + C	reverse of the exchange of groups with methane	-2.2
CC#CC(Cl)N=C=S + Cl -> CC#CCN=C=S + ClCl	reverse of the chlorination of a saturated carbon	25.2